**Isomers, calculated (isolated molecules, 298.15 K)**

C5H7N3O4 (±2 kJ/mol)

| isomer | enthalpy above the lowest of these (kJ/mol) |
| --- | --- |
| O=CN1CC[C@]1(/C=N/O)[N+](=O)[O-] | 289.5 |
| C[C@](O)(C[N+](=O)[O-])c1cnon1 | 268.3 |
| COC(=O)N(O)c1nonc1C | 158.4 |
| CCO/C(=N/O)c1nnc(O)o1 | 66.6 |
| COC(=O)[C@H](CO)c1nnno1 | 0.0 |

C7H6F2N6O3S (±1.2 kJ/mol)

| isomer | enthalpy above the lowest of these (kJ/mol) |
| --- | --- |
| O=S(=O)(CC(F)F)c1nc(/C=C\n2cnnn2)no1 | 13.8 |
| O=S(=O)(CC(F)F)c1nc(/C=C/n2cnnn2)no1 | 0.0 |

C13H20N2O2 (±3 kJ/mol)

| isomer | enthalpy above the lowest of these (kJ/mol) |
| --- | --- |
| CC(C)(C)[C@H](CN)Cc1ccc([N+](=O)[O-])cc1 | 314.7 |
| c1nc(CO[C@H]2CCC[C@@H]3CCCC[C@H]32)no1 | 174.3 |
| CC(C)c1c(O)oc(C(C)(C)C)c1CNC#N | 163.5 |
| CC(=O)Oc1cc(N(C)C)nc(C(C)(C)C)c1 | 42.4 |
| CC(=O)c1cnc([C@](C)(O)C2CCCCC2)[nH]1 | 0.0 |